**Conformers, computed (isolated molecules, atoms numbered as in the SMILES, hydrogens last, from a machine-learned potential, ±0.1 kcal/mol)**

**CCO[C@]12[C@@H](O)C[C@@H](S(N)(=O)=O)C[C@H]1[C@H](C(C)=O)CC[C@@H]2C=O**

conformer: shape | relative energy (kcal/mol)
- 1: C1-C2-O3-C4 174°; C2-O3-C4-C5 41°; C4-C5-O6-H30 164°; C7-C8-S9-N10 62°; C8-S9-N10-H34 119°; O3 on C4 equatorial; C21 on C4 axial; O6 on C5 equatorial; S9 on C8 equatorial; C15 on C14 equatorial; O3 on C4 axial; C5 on C4 equatorial; C13 on C14 axial; C16 on C15 axial; C22 on C21 equatorial | 0.00
- 2: C1-C2-O3-C4 174°; C2-O3-C4-C5 35°; C4-C5-O6-H30 160°; C7-C8-S9-N10 63°; C8-S9-N10-H34 118°; O3 on C4 equatorial; C21 on C4 axial; O6 on C5 equatorial; S9 on C8 equatorial; C15 on C14 equatorial; O3 on C4 axial; C5 on C4 equatorial; C13 on C14 axial; C16 on C15 axial; C22 on C21 equatorial | 1.39
- 3: C1-C2-O3-C4 169°; C2-O3-C4-C5 42°; C4-C5-O6-H30 178°; C7-C8-S9-N10 -176°; C8-S9-N10-H34 115° | 3.10
- 4: C1-C2-O3-C4 169°; C2-O3-C4-C5 42°; C4-C5-O6-H30 -179°; C7-C8-S9-N10 63°; C8-S9-N10-H34 -118° | 3.12
- 5: C1-C2-O3-C4 77°; C2-O3-C4-C5 20°; C4-C5-O6-H30 91°; C7-C8-S9-N10 -175°; C8-S9-N10-H34 -120°; O3 on C4 equatorial; C21 on C4 axial; O6 on C5 equatorial; S9 on C8 equatorial; C15 on C14 equatorial; O3 on C4 axial; C5 on C4 equatorial; C13 on C14 axial; C16 on C15 axial; C22 on C21 equatorial | 4.23

**CCO[C@]12C[C@H](C(=O)OC)CN[C@@H]1C[C@@H](Sc1ccnnn1)N2**

- 1: C1-C2-O3-C4 169°; C2-O3-C4-C5 -79°; C5-C6-C7-O8 -114°; C6-C7-O9-C10 -178°; C14-C15-S16-C17 -176° | 0.00
- 2: C1-C2-O3-C4 -164°; C2-O3-C4-C5 -61°; C5-C6-C7-O8 -33°; C6-C7-O9-C10 177°; C14-C15-S16-C17 -75° | 1.50
- 3: C1-C2-O3-C4 -180°; C2-O3-C4-C5 -79°; C5-C6-C7-O8 -112°; C6-C7-O9-C10 -178°; C14-C15-S16-C17 178° | 1.76
- 4: C1-C2-O3-C4 -167°; C2-O3-C4-C5 -68°; C5-C6-C7-O8 -108°; C6-C7-O9-C10 -178°; C14-C15-S16-C17 59°; hydrogen bond N23-H···N22 2.30 Å | 3.33
- 5: C1-C2-O3-C4 173°; C2-O3-C4-C5 -76°; C5-C6-C7-O8 -24°; C6-C7-O9-C10 177°; C14-C15-S16-C17 -162° | 4.18

**CCO[C@]12C[C@@H](C(=O)OC)CN[C@H]1C[C@@H](Sc1ccnnn1)N2**

- 1: C1-C2-O3-C4 164°; C2-O3-C4-C5 53°; C5-C6-C7-O8 133°; C6-C7-O9-C10 178°; C14-C15-S16-C17 -75°; O3 on C4 equatorial; N23 on C4 axial; C7 on C6 axial; C14 on C13 equatorial | 0.00
- 2: C1-C2-O3-C4 179°; C2-O3-C4-C5 -72°; C5-C6-C7-O8 94°; C6-C7-O9-C10 177°; C14-C15-S16-C17 59°; hydrogen bond N23-H···N22 2.22 Å | 4.60
- 3: C1-C2-O3-C4 168°; C2-O3-C4-C5 50°; C5-C6-C7-O8 -25°; C6-C7-O9-C10 179°; C14-C15-S16-C17 -80° | 5.11
- 4: C1-C2-O3-C4 173°; C2-O3-C4-C5 -179°; C5-C6-C7-O8 -126°; C6-C7-O9-C10 179°; C14-C15-S16-C17 -86° | 6.31
- 5: C1-C2-O3-C4 -166°; C2-O3-C4-C5 -61°; C5-C6-C7-O8 37°; C6-C7-O9-C10 -175°; C14-C15-S16-C17 -75° | 7.13

**CCO[C@]12C[C@@H](CN)CN[C@H]1CCCN2**

- 1: C1-C2-O3-C4 165°; C2-O3-C4-C5 168°; C5-C6-C7-N8 -63°; C6-C7-N8-H26 -55°; O3 on C4 axial; N15 on C4 equatorial; C7 on C6 equatorial; C12 on C11 axial; O3 on C4 equatorial; C5 on C4 axial; N10 on C11 equatorial | 0.00
- 2: C1-C2-O3-C4 165°; C2-O3-C4-C5 168°; C5-C6-C7-N8 61°; C6-C7-N8-H26 77°; O3 on C4 axial; N15 on C4 equatorial; C7 on C6 equatorial; C12 on C11 axial; O3 on C4 equatorial; C5 on C4 axial; N10 on C11 equatorial | 0.21
- 3: C1-C2-O3-C4 -161°; C2-O3-C4-C5 -60°; C5-C6-C7-N8 -67°; C6-C7-N8-H26 174° | 2.62
- 4: C1-C2-O3-C4 -177°; C2-O3-C4-C5 -61°; C5-C6-C7-N8 -63°; C6-C7-N8-H26 -54°; O3 on C4 axial; N15 on C4 equatorial; C7 on C6 equatorial; C12 on C11 axial; O3 on C4 equatorial; C5 on C4 axial; N10 on C11 equatorial | 4.24
- 5: C1-C2-O3-C4 -161°; C2-O3-C4-C5 -59°; C5-C6-C7-N8 -67°; C6-C7-N8-H26 175° | 4.42

**CCO[C@]12C[C@@H](CN)CN[C@@H]1CCCN2**

- 1: C1-C2-O3-C4 -166°; C2-O3-C4-C5 -58°; C5-C6-C7-N8 -62°; C6-C7-N8-H26 73°; O3 on C4 axial; N15 on C4 equatorial; C7 on C6 equatorial; C12 on C11 equatorial; O3 on C4 axial; C5 on C4 equatorial; N10 on C11 equatorial | 0.00
- 2: C1-C2-O3-C4 -170°; C2-O3-C4-C5 -59°; C5-C6-C7-N8 -63°; C6-C7-N8-H26 60°; O3 on C4 axial; N15 on C4 equatorial; C7 on C6 equatorial; C12 on C11 equatorial; O3 on C4 axial; C5 on C4 equatorial; N10 on C11 equatorial | 0.13
- 3: C1-C2-O3-C4 -166°; C2-O3-C4-C5 -59°; C5-C6-C7-N8 -175°; C6-C7-N8-H26 55°; O3 on C4 axial; N15 on C4 equatorial; C7 on C6 equatorial; C12 on C11 equatorial; O3 on C4 axial; C5 on C4 equatorial; N10 on C11 equatorial | 0.17
- 4: C1-C2-O3-C4 -166°; C2-O3-C4-C5 -58°; C5-C6-C7-N8 61°; C6-C7-N8-H26 -60°; O3 on C4 axial; N15 on C4 equatorial; C7 on C6 equatorial; C12 on C11 equatorial; O3 on C4 axial; C5 on C4 equatorial; N10 on C11 equatorial | 0.81
- 5: C1-C2-O3-C4 -168°; C2-O3-C4-C5 -59°; C5-C6-C7-N8 -63°; C6-C7-N8-H26 -56°; O3 on C4 axial; N15 on C4 equatorial; C7 on C6 equatorial; C12 on C11 equatorial; O3 on C4 axial; C5 on C4 equatorial; N10 on C11 equatorial | 2.52

**CCO[C@]12C[C@H](Cl)CC[C@H]1C[C@H](C(=O)O)S2**

- 1: C1-C2-O3-C4 -166°; C2-O3-C4-C5 -58°; C11-C12-C13-O14 -19°; C12-C13-O15-H33 177°; O3 on C4 equatorial; S16 on C4 axial; Cl7 on C6 equatorial; C11 on C10 equatorial | 0.00
- 2: C1-C2-O3-C4 110°; C2-O3-C4-C5 -63°; C11-C12-C13-O14 -18°; C12-C13-O15-H33 177°; O3 on C4 equatorial; S16 on C4 axial; Cl7 on C6 equatorial; C11 on C10 equatorial | 1.88
- 3: C1-C2-O3-C4 164°; C2-O3-C4-C5 55°; C11-C12-C13-O14 111°; C12-C13-O15-H33 -5°; O3 on C4 equatorial; S16 on C4 axial; Cl7 on C6 equatorial; C11 on C10 equatorial; hydrogen bond O15-H···O3 1.85 Å | 3.25
- 4: C1-C2-O3-C4 163°; C2-O3-C4-C5 172°; C11-C12-C13-O14 -16°; C12-C13-O15-H33 177°; O3 on C4 axial; S16 on C4 equatorial; Cl7 on C6 axial; C11 on C10 axial | 4.13